**Computed bond strengths of C#Cc1ccn[nH]1 (isolated molecules, 298.15 K, ±0.4 kcal/mol)**

bond,radicals formed,bond dissociation enthalpy (kcal/mol)
C-C,[C]#C + [c]1ccn[nH]1,146.4
C-H,[C]#Cc1ccn[nH]1 + [H] (hydrogen atom),128.5
C-H,C#Cc1[c]cn[nH]1 + [H] (hydrogen atom),121.3
C-H,C#Cc1c[c]n[nH]1 + [H] (hydrogen atom),117.6
N-H,C#CC1=CC=N[N]1 + [H] (hydrogen atom),105.1